Electron affinities of radicals, computed (isolated molecules, 298.15 K, from a machine-learned potential, ±0.5 kcal/mol)

radical: anion, electron affinity (kcal/mol)
[NH]CN1CCNC1F: [NH-]CN1CCNC1F, 27.7
NC[N]C(=O)Oc1ccnnn1: NC[N-]C(=O)Oc1ccnnn1, 87.2
[NH]CNC1(F)CCNC1: [NH-]CNC1(F)CCNC1, 29.4
NCNC1(F)CC[N]C1: NCNC1(F)CC[N-]C1, 21.3
[NH]CNCc1snnc1Cl: [NH-]CNCc1snnc1Cl, 44.7
NC[N]Cc1snnc1Cl: NC[N-]Cc1snnc1Cl, 45.3
[NH]CNc1ccccn1: [NH-]CNc1ccccn1, 32.4
NC[N]c1ccccn1: NC[N-]c1ccccn1, 48.9
NC[N]c1ccnnn1: NC[N-]c1ccnnn1, 69.8